Effects of one substituent, calculated (isolated molecules, 298.15 K, ±0.5 kcal/mol):

**Bond dissociation enthalpy**

substituent	molecule	product	bond dissociation enthalpy (kcal/mol)
chloro	CC(=O)CC(Br)CCCl	CC(=O)CC(Br)C[CH]Cl + [H]	97.7
carboxymethyl	CC(=O)CC(Br)CCCC(=O)O	CC(=O)CC(Br)C[CH]CC(=O)O + [H]	99.3
H	CCC(Br)CC(C)=O	[CH2]CC(Br)CC(C)=O + [H]	101.7
2-thienyl	CC(=O)CC(Br)CCc1cccs1	CC(=O)CC(Br)C[CH]c1cccs1 + [H]	85.4
cyclopropyl	CC(=O)CC(Br)CCC1CC1	CC(=O)CC(Br)C[CH]C1CC1 + [H]	96.9
propargyl	C#CCCCC(Br)CC(C)=O	C#CC[CH]CC(Br)CC(C)=O + [H]	100.1
hydroxymethyl	CC(=O)CC(Br)CCCO	CC(=O)CC(Br)C[CH]CO + [H]	98.2

substituent	molecule	product	bond dissociation enthalpy (kcal/mol)
acetamido	CC(=O)NCCC(C)C#N	CC(=O)N[CH]CC(C)C#N + [H]	95.3
hydroxymethyl	CC(C#N)CCCO	CC(C#N)C[CH]CO + [H]	99.5
cyano	CC(C#N)CCC#N	CC(C#N)C[CH]C#N + [H]	94.0
carboxy	CC(C#N)CCC(=O)O	CC(C#N)C[CH]C(=O)O + [H]	95.3
carbamoyl	CC(C#N)CCC(N)=O	CC(C#N)C[CH]C(N)=O + [H]	95.3
methylthio	CSCCC(C)C#N	CS[CH]CC(C)C#N + [H]	92.5
hydroxy	CC(C#N)CCO	CC(C#N)C[CH]O + [H]	95.7
amino	CC(C#N)CCN	CC(C#N)C[CH]N + [H]	92.3

**Deprotonation enthalpy**

substituent	molecule	product	deprotonation enthalpy (kcal/mol)
nitro	O=CCNC(=O)OC[N+](=O)[O-]	O=CCNC(=O)O[CH-][N+](=O)[O-]	349.5
carboxy	O=CCNC(=O)OCC(=O)O	O=CCNC(=O)O[CH-]C(=O)O	362.8
methylsulfonyl	CS(=O)(=O)COC(=O)NCC=O	CS(=O)(=O)[CH-]OC(=O)NCC=O	362.3
methoxycarbonyl	COC(=O)COC(=O)NCC=O	COC(=O)[CH-]OC(=O)NCC=O	364.0
acetyl	CC(=O)COC(=O)NCC=O	CC(=O)[CH-]OC(=O)NCC=O	357.4
carbamoyl	NC(=O)COC(=O)NCC=O	NC(=O)[CH-]OC(=O)NCC=O	370.4
formyl	O=CCNC(=O)OCC=O	O=C[CH-]OC(=O)NCC=O	342.8
cyano	N#CCOC(=O)NCC=O	N#C[CH-]OC(=O)NCC=O	364.6